## Calculated geometry (gas phase, Å, at the energy minimum)

35
C11H11N9O2S2
O -2.530 -0.036 4.471
N -2.554 1.524 -0.405
C 4.432 -1.117 -3.121
C 3.888 -0.120 -3.960
C -2.711 0.178 -0.244
N -0.733 1.130 2.324
S -4.067 -0.528 0.599
S -2.803 -0.821 3.319
O -3.373 -2.122 3.421
H 0.049 3.015 2.080
C 1.203 -0.445 -1.822
N -0.917 0.543 -1.375
N 2.402 -0.552 -2.519
C -1.666 -0.460 -0.867
N 2.661 0.222 -3.595
N 0.653 -0.670 1.572
N -1.404 -1.090 2.475
N -1.466 1.743 -1.079
H -4.748 0.270 2.738
C 3.445 -1.368 -2.204
H 5.398 -1.582 -3.182
H -1.224 -2.054 2.243
H 1.079 -1.171 -1.032
C -3.790 0.181 2.227
C 0.231 1.955 1.961
H 3.392 -2.032 -1.359
C -0.452 -0.161 2.128
H 4.336 0.355 -4.815
H -3.316 1.158 2.152
C 0.299 0.497 -2.086
C 1.425 1.474 1.423
H 0.441 1.276 -2.816
N 1.613 0.177 1.221
H -1.423 -1.498 -0.997
H 2.229 2.128 1.124
SMILES: O=S(=O)(CSc1cn(/C=C/n2cccn2)nn1)Nc1nccnn1

24
C8H12O3S
C 0.218 -2.734 2.172
O -1.360 -0.616 0.021
C -0.121 1.407 0.254
S 1.167 -1.435 2.986
H 0.092 -3.525 2.907
H -2.232 0.218 -2.191
H 1.362 0.818 -4.155
H -1.490 1.830 -2.034
H -0.741 -2.326 1.862
C 1.125 -0.361 1.475
C 0.291 0.881 1.613
C 0.544 1.173 -3.545
H 0.891 1.612 2.160
C -0.184 0.333 -2.813
H -0.561 0.650 2.251
H -0.681 2.339 0.355
H 0.047 -0.725 -2.814
O 1.771 -0.683 0.515
C -0.988 0.417 -0.491
H 0.746 1.628 -0.372
H 0.791 -3.087 1.318
O 0.297 -0.809 4.010
H 0.338 2.236 -3.556
C -1.323 0.757 -1.929
SMILES: C=CCC(=O)CCC(=O)[S@](C)=O

24
C8H12FNO2
F 1.493 -1.724 3.751
C -0.549 -0.041 -1.102
H 1.108 2.189 0.558
H 1.792 -1.037 -1.252
C 0.293 1.465 0.509
H -0.037 -0.467 4.114
C -0.172 -1.414 -1.659
O -1.029 -2.147 -2.113
C 0.174 0.758 1.825
H -0.622 2.026 0.298
H -1.273 2.467 -3.408
C -0.762 1.936 -2.620
C -1.213 0.763 -2.186
H -2.094 0.305 -2.615
H -0.441 -2.009 3.326
N 1.140 -1.719 -1.591
H -0.128 1.382 2.661
H 1.453 -2.580 -1.999
H -1.273 -0.243 -0.305
H 0.729 -1.169 1.202
H 0.131 2.382 -2.204
C 0.415 -0.536 2.024
O 0.594 0.600 -0.570
C 0.271 -1.184 3.355
SMILES: C=C[C@H](OC/C=C/CF)C(N)=O